Enthalpies of homolysis, calculated (isolated molecules, 298.15 K, ±2 kJ/mol)

C#Cc1cccc(C(=O)OCCC)c1:

bond  radicals formed                                    enthalpy of homolysis (kJ/mol)
C-C   [C]#C + CCCOC(=O)c1c[c]ccc1                        584.4
C-C   C#Cc1c[c]ccc1 + CCCO[C]=O                          449.3
C-O   C#Cc1cccc([C]=O)c1 + CCC[O]                        422.3
C-O   C#Cc1cccc(C([O])=O)c1 + [CH2]CC                    378.4
C-C   C#Cc1cccc(C(=O)O[CH2])c1 + ethyl radical, [CH2]C   373.7
C-C   C#Cc1cccc(C(=O)OC[CH2])c1 + methyl radical, [CH3]  380.7
C-H   [C]#Cc1cccc(C(=O)OCCC)c1 + hydrogen atom, [H]      548.9
C-H   C#Cc1[c]ccc(C(=O)OCCC)c1 + hydrogen atom, [H]      477.3
C-H   C#Cc1c[c]cc(C(=O)OCCC)c1 + hydrogen atom, [H]      473.6
C-H   C#Cc1cc[c]c(C(=O)OCCC)c1 + hydrogen atom, [H]      477.4
C-H   C#Cc1cccc(C(=O)O[CH]CC)c1 + hydrogen atom, [H]     410.2
C-H   C#Cc1cccc(C(=O)OC[CH]C)c1 + hydrogen atom, [H]     416.9
C-H   C#Cc1cccc(C(=O)OCC[CH2])c1 + hydrogen atom, [H]    426.3
C-H   C#Cc1[c]c(C(=O)OCCC)ccc1 + hydrogen atom, [H]      480.8

C#Cc1cccc(C(=O)OCCl)c1:

bond  radicals formed                                 enthalpy of homolysis (kJ/mol)
C-C   [C]#C + O=C(OCCl)c1c[c]ccc1                     583.8
C-C   C#Cc1c[c]ccc1 + O=[C]OCCl                       452.5
C-O   C#Cc1cccc([C]=O)c1 + [O]CCl                     405.0
C-O   C#Cc1cccc(C([O])=O)c1 + [CH2]Cl                 360.9
C-Cl  C#Cc1cccc(C(=O)O[CH2])c1 + chlorine atom, [Cl]  342.9
C-H   [C]#Cc1cccc(C(=O)OCCl)c1 + hydrogen atom, [H]   551.4
C-H   C#Cc1[c]ccc(C(=O)OCCl)c1 + hydrogen atom, [H]   477.9
C-H   C#Cc1c[c]cc(C(=O)OCCl)c1 + hydrogen atom, [H]   474.2
C-H   C#Cc1cc[c]c(C(=O)OCCl)c1 + hydrogen atom, [H]   477.6
C-H   C#Cc1cccc(C(=O)O[CH]Cl)c1 + hydrogen atom, [H]  410.7
C-H   C#Cc1[c]c(C(=O)OCCl)ccc1 + hydrogen atom, [H]   486.4

C#Cc1cccc(C(=O)OCN)c1:

bond  radicals formed                                  enthalpy of homolysis (kJ/mol)
C-C   [C]#C + NCOC(=O)c1c[c]ccc1                       583.7
C-C   C#Cc1c[c]ccc1 + NCO[C]=O                         450.1
C-O   C#Cc1cccc([C]=O)c1 + NC[O]                       424.0
C-O   C#Cc1cccc(C([O])=O)c1 + [CH2]N                   372.5
C-N   C#Cc1cccc(C(=O)O[CH2])c1 + amino radical, [NH2]  384.3
C-H   [C]#Cc1cccc(C(=O)OCN)c1 + hydrogen atom, [H]     550.1
C-H   C#Cc1[c]ccc(C(=O)OCN)c1 + hydrogen atom, [H]     477.4
C-H   C#Cc1c[c]cc(C(=O)OCN)c1 + hydrogen atom, [H]     473.4
C-H   C#Cc1cc[c]c(C(=O)OCN)c1 + hydrogen atom, [H]     477.2
C-H   C#Cc1cccc(C(=O)O[CH]N)c1 + hydrogen atom, [H]    411.2
N-H   C#Cc1cccc(C(=O)OC[NH])c1 + hydrogen atom, [H]    440.2
C-H   C#Cc1[c]c(C(=O)OCN)ccc1 + hydrogen atom, [H]     485.9

C#Cc1cccc(C(=O)OCNC(C)=O)c1:

bond  radicals formed                                       enthalpy of homolysis (kJ/mol)
C-C   [C]#C + CC(=O)NCOC(=O)c1c[c]ccc1                      584.0
C-C   C#Cc1c[c]ccc1 + CC(=O)NCO[C]=O                        453.2
C-O   C#Cc1cccc([C]=O)c1 + CC(=O)NC[O]                      425.8
C-O   C#Cc1cccc(C([O])=O)c1 + [CH2]NC(C)=O                  364.7
C-N   C#Cc1cccc(C(=O)O[CH2])c1 + CC([NH])=O                 414.3
C-N   C#Cc1cccc(C(=O)OC[NH])c1 + acetyl radical, C[C]=O     413.5
C-C   C#Cc1cccc(C(=O)OCN[C]=O)c1 + methyl radical, [CH3]    373.8
C-H   [C]#Cc1cccc(C(=O)OCNC(C)=O)c1 + hydrogen atom, [H]    550.2
C-H   C#Cc1[c]ccc(C(=O)OCNC(C)=O)c1 + hydrogen atom, [H]    477.5
C-H   C#Cc1c[c]cc(C(=O)OCNC(C)=O)c1 + hydrogen atom, [H]    473.9
C-H   C#Cc1cc[c]c(C(=O)OCNC(C)=O)c1 + hydrogen atom, [H]    478.5
C-H   C#Cc1cccc(C(=O)O[CH]NC(C)=O)c1 + hydrogen atom, [H]   416.7
N-H   C#Cc1cccc(C(=O)OC[N]C(C)=O)c1 + hydrogen atom, [H]    463.4
C-H   C#Cc1cccc(C(=O)OCNC([CH2])=O)c1 + hydrogen atom, [H]  411.5
C-H   C#Cc1[c]c(C(=O)OCNC(C)=O)ccc1 + hydrogen atom, [H]    485.7

C#Cc1cccc(C(=O)OCO)c1:

bond  radicals formed                                    enthalpy of homolysis (kJ/mol)
C-C   [C]#C + O=C(OCO)c1c[c]ccc1                         584.1
C-C   C#Cc1c[c]ccc1 + O=[C]OCO                           453.8
C-O   C#Cc1cccc([C]=O)c1 + [O]CO                         417.2
C-O   C#Cc1cccc(C([O])=O)c1 + [CH2]O                     390.7
C-O   C#Cc1cccc(C(=O)O[CH2])c1 + hydroxyl radical, [OH]  420.3
C-H   [C]#Cc1cccc(C(=O)OCO)c1 + hydrogen atom, [H]       550.5
C-H   C#Cc1[c]ccc(C(=O)OCO)c1 + hydrogen atom, [H]       477.6
C-H   C#Cc1c[c]cc(C(=O)OCO)c1 + hydrogen atom, [H]       474.1
C-H   C#Cc1cc[c]c(C(=O)OCO)c1 + hydrogen atom, [H]       478.1
C-H   C#Cc1cccc(C(=O)O[CH]O)c1 + hydrogen atom, [H]      410.0
O-H   C#Cc1cccc(C(=O)OC[O])c1 + hydrogen atom, [H]       450.1
C-H   C#Cc1[c]c(C(=O)OCO)ccc1 + hydrogen atom, [H]       481.9

C#Cc1cccc(C(=O)OCOC(C)=O)c1:

bond  radicals formed                                       enthalpy of homolysis (kJ/mol)
C-C   [C]#C + CC(=O)OCOC(=O)c1c[c]ccc1                      584.0
C-C   C#Cc1c[c]ccc1 + CC(=O)OCO[C]=O                        451.3
C-O   C#Cc1cccc([C]=O)c1 + CC(=O)OC[O]                      406.6
C-O   C#Cc1cccc(C([O])=O)c1 + [CH2]OC(C)=O                  378.4
C-O   C#Cc1cccc(C(=O)O[CH2])c1 + CC([O])=O                  374.6
C-O   C#Cc1cccc(C(=O)OC[O])c1 + acetyl radical, C[C]=O      404.6
C-C   C#Cc1cccc(C(=O)OCO[C]=O)c1 + methyl radical, [CH3]    397.1
C-H   [C]#Cc1cccc(C(=O)OCOC(C)=O)c1 + hydrogen atom, [H]    550.3
C-H   C#Cc1[c]ccc(C(=O)OCOC(C)=O)c1 + hydrogen atom, [H]    477.5
C-H   C#Cc1c[c]cc(C(=O)OCOC(C)=O)c1 + hydrogen atom, [H]    473.9
C-H   C#Cc1cc[c]c(C(=O)OCOC(C)=O)c1 + hydrogen atom, [H]    478.7
C-H   C#Cc1cccc(C(=O)O[CH]OC(C)=O)c1 + hydrogen atom, [H]   421.7
C-H   C#Cc1cccc(C(=O)OCOC([CH2])=O)c1 + hydrogen atom, [H]  412.3
C-H   C#Cc1[c]c(C(=O)OCOC(C)=O)ccc1 + hydrogen atom, [H]    482.6